## Geometry, calculated (isolated molecules, Å, at the energy minimum)

34
C11H18N2O2S
H -1.3713 -0.2663 0.2425
H 0.1774 -2.1922 0.9717
H -0.1693 -1.6576 -1.4182
C -0.5498 0.1732 -0.3385
H 1.1943 -0.5386 -1.3839
C 0.9649 -1.6746 0.4173
C 0.3762 -0.9530 -0.7882
H 1.4379 -4.0704 -1.8913
H -2.4346 2.5654 -2.0019
S 2.0842 -2.9657 -0.0791
H -0.1783 3.0043 1.6197
H 2.5672 -0.3029 0.8033
H -1.6929 0.1838 -2.1720
H 1.0459 -4.8838 -0.4766
N -4.1814 1.0604 0.1181
H 1.0159 1.5847 -0.0103
C -1.1516 0.8905 -1.5412
H -2.0134 3.8049 0.1293
C -1.3378 3.0135 -0.1944
N 1.1167 -3.9881 -0.9376
O 2.5046 -3.6555 1.1005
C 1.7082 -0.7113 1.3416
H -0.5450 3.4798 -0.7838
O 3.0344 -2.4078 -0.9920
H -1.5331 1.8885 1.6295
H -0.0349 0.0197 2.3777
C 0.1889 1.1559 0.5730
H 1.3301 1.1234 2.4022
H -0.3475 1.3196 -2.1455
C -2.0796 2.0360 -1.1165
C 0.7819 0.4224 1.7698
H 2.0893 -1.2497 2.2081
C -3.2659 1.4983 -0.4374
C -0.7317 2.2933 1.0038

Structure: N#C[C@H]1CC[C@H]2CC[C@H](S(N)(=O)=O)C[C@@H]2C1

34
C11H18N2O2S
H 2.7416 3.3812 -1.8638
H 0.6281 -2.2922 2.1135
N 1.9057 3.6875 -1.3871
C -0.6211 -3.0405 0.5322
C -0.4368 -2.3060 1.8646
H 1.1614 -2.2815 -0.4050
O 2.4422 1.5596 -0.2281
H -0.7808 -0.3482 2.7162
C -0.4012 -0.8441 -0.6944
C -0.1161 2.1150 -0.6006
H -1.6905 -3.1128 0.3196
H 1.3888 -0.1186 -1.6210
H 0.1424 -0.6011 -2.7637
O 1.4045 3.4340 1.0397
H -1.4780 -0.8579 -0.9180
H -1.2068 1.3546 -2.2438
S 1.5268 2.6587 -0.1556
N -1.6895 -3.5734 3.7872
C -0.1610 1.3506 -1.9244
C -0.9342 -0.8603 1.7651
H -1.8143 1.2861 0.3657
C -0.2219 -0.1181 0.6406
H 0.4001 1.8916 -2.6866
C -0.7355 1.3156 0.5483
C -1.1247 -3.0156 2.9459
H -0.2401 -4.0582 0.6155
C 0.0820 -2.2858 -0.5883
H -0.5853 1.8430 1.4910
H -0.0749 -2.8019 -1.5374
H 1.9823 4.6365 -1.0498
H -2.0118 -0.8712 1.5742
H 0.8503 -0.0951 0.8651
C 0.3151 -0.0947 -1.8118
H -0.6467 3.0633 -0.7051

Structure: N#C[C@H]1CC[C@@H]2CC[C@H](S(N)(=O)=O)C[C@H]2C1

23
C9H13N
C -1.2452 -0.7531 1.1572
H 0.2368 -1.2463 -1.3801
C 0.5121 0.8401 0.6960
H -0.9066 1.0124 2.3351
C -1.6735 0.0340 -0.0883
H 0.3168 -0.2242 2.6052
N -2.8859 -1.4212 -1.8955
H 0.2529 0.0232 -2.5915
H -0.5726 1.6441 -1.0522
H 1.7240 -0.9528 0.7419
C 1.8127 0.0792 0.3904
C 0.4642 -0.1899 -1.5456
H -2.3661 0.8191 0.2223
H -2.0898 -1.0650 1.7678
H 2.6765 0.5198 0.8861
C -0.3112 0.2396 1.8453
H 2.6095 -0.6540 -1.5226
C -0.3634 0.6812 -0.5882
C -2.3559 -0.7737 -1.0966
H -0.7014 -1.6487 0.8517
H 0.7367 1.8897 0.8814
H 2.2216 1.0655 -1.4874
C 1.9077 0.0812 -1.1324

Structure: N#C[C@H]1CC[C@H]2CCC[C@H]21

26
C10H15N
H 0.6454 -2.1809 -0.8068
C -1.4838 1.1106 0.0186
H 2.6985 1.5353 -0.1277
H 0.7271 2.3776 1.1659
C -1.7852 -1.3048 0.4044
H 0.0126 -0.6905 -1.4804
C 0.5188 -1.1158 -0.6097
C -2.4012 -0.0884 -0.3184
H 1.2402 1.5072 -1.0989
C 1.8862 -0.4385 -0.4688
H -3.4264 0.0820 0.0042
H -0.8798 0.6225 2.0155
H -2.2779 -1.4573 1.3658
N 3.3297 -0.8566 -2.6165
H 2.4142 -0.8792 0.3825
C 1.7203 1.0651 -0.2237
H -2.0340 1.9494 0.4421
C 0.8917 1.3068 1.0330
H -0.9943 1.4801 -0.8831
C 2.7044 -0.6797 -1.6594
H 0.1175 -1.4868 1.4634
H -1.8868 -2.2287 -0.1654
H -2.4349 -0.2547 -1.3941
C -0.4437 0.5702 1.0138
H 1.4685 0.9698 1.8990
C -0.3274 -0.9146 0.6448

Structure: N#C[C@H]1CC[C@H]2CCC[C@H]2C1

26
C10H15N
H -0.7493 -0.8442 -2.2780
H 0.8535 -0.1752 3.4143
C 1.7508 -0.2402 1.4158
C -0.3739 -0.6212 0.4206
C 0.8230 -0.7995 2.5232
C -2.1446 0.6280 -2.6850
H 1.1369 -1.7971 2.8251
C -1.5386 -0.1264 -0.4134
H -2.3658 -0.8373 -0.4186
H 2.4726 0.4810 1.7964
H -0.1790 2.0577 -1.5578
H 0.4723 1.1911 -2.9381
H -0.0155 -1.5674 -0.0079
H 1.6854 -0.3649 -1.4187
C 0.7944 0.3584 0.3908
H 0.4215 1.3163 0.7785
H -1.1913 0.0145 2.2997
N -3.0077 1.0521 -3.3277
C 1.2950 0.5786 -1.0236
H 2.1144 1.2987 -1.0478
C -1.0532 0.1167 -1.8523
H -1.1449 -1.7357 2.1454
C -0.6017 -0.8205 1.9151
H 2.3150 -1.0503 0.9479
H -1.9174 0.8124 0.0003
C 0.1483 1.0743 -1.9041

Structure: N#C[C@H]1CC[C@@H]2CCC[C@H]2C1

37
C11H18BN3O4
C -0.7166 1.9483 1.7834
H -1.0362 1.7432 2.8058
O -0.5788 0.9503 -2.9327
H 0.7213 -0.3173 2.2490
C 0.7937 1.7269 1.6506
H -0.3637 1.5455 -0.7590
H -3.5874 -0.9184 -2.6805
H -0.7236 -3.2156 -0.5820
H -0.9479 2.9957 1.5805
C 2.6244 -0.0137 1.2241
H 0.7880 -2.2204 0.9206
H -0.8743 -1.6499 1.0731
H 1.3478 -0.9489 -1.7708
C -0.7665 0.6516 -0.2801
H -3.9713 -1.8013 0.4914
O -0.3481 -2.3624 -0.8056
N -1.5113 1.0977 0.8909
H -0.7006 1.0186 -3.8827
H 1.3002 2.0744 2.5529
C -1.7443 0.0351 -1.2567
C 2.7777 -0.7914 -0.0896
H -1.8910 0.3033 1.3858
H 3.1503 0.9387 1.1410
H 2.6856 -1.8652 0.0630
N 2.2573 2.0776 -1.8066
C 1.9218 1.0301 -1.4478
H 3.0533 -0.5470 2.0705
O -3.8611 -1.2649 -1.8245
C 1.1122 0.2597 1.4045
C 1.5870 -0.3009 -0.9296
C -0.0140 -1.6897 0.4006
O -3.1691 -1.2791 0.4154
H 1.1895 2.3199 0.8241
C 0.4313 -0.2605 0.1023
N -1.6865 0.2045 -2.5276
H 3.7309 -0.6067 -0.5800
B -2.9800 -0.8678 -0.8736

Structure: N#C[C@H]1CC[C@H]2CCN[C@H](/C(=N\O)B(O)O)[C@]21CO